## Bond dissociation enthalpies, computed (isolated molecules, 298.15 K, some bonds left out, ±1.8 kJ/mol)

### O=CCC(=O)Br

bond: radicals formed | bond dissociation enthalpy (kJ/mol)
C-H: O=C[CH]C(=O)Br + [H] (hydrogen atom) | 380
C-H: O=[C]CC(=O)Br + [H] (hydrogen atom) | 377
C-C: [CH]=O (formyl radical) + [CH2]C(=O)Br | 316
C-Br: O=[C]CC=O + [Br] (bromine atom) | 285

### O=CCC(=O)C(=O)O

C-O: O=[C]C(=O)CC=O + [OH] (hydroxyl radical) | 445
C-H: O=C[CH]C(=O)C(=O)O + [H] (hydrogen atom) | 377
C-H: O=[C]CC(=O)C(=O)O + [H] (hydrogen atom) | 376
C-C: O=[C]CC=O + O=[C]O | 338
C-C: [CH2]C=O + O=[C]C(=O)O | 328
C-C: [CH]=O (formyl radical) + [CH2]C(=O)C(=O)O | 308

### O=CCC(=O)CF

C-F: [CH2]C(=O)CC=O + [F] (fluorine atom) | 436
C-H: O=CCC(=O)[CH]F + [H] (hydrogen atom) | 382
C-H: O=C[CH]C(=O)CF + [H] (hydrogen atom) | 378
C-H: O=[C]CC(=O)CF + [H] (hydrogen atom) | 375
C-C: O=[C]CC=O + [CH2]F | 352
C-C: [CH2]C=O + O=[C]CF | 322
C-C: [CH]=O (formyl radical) + [CH2]C(=O)CF | 316

### O=CCC(=O)CO

O-H: [O]CC(=O)CC=O + [H] (hydrogen atom) | 447
C-H: O=C[CH]C(=O)CO + [H] (hydrogen atom) | 377
C-H: O=[C]CC(=O)CO + [H] (hydrogen atom) | 376
C-O: [CH2]C(=O)CC=O + [OH] (hydroxyl radical) | 374
C-C: O=[C]CC=O + [CH2]O | 346
C-H: O=CCC(=O)[CH]O + [H] (hydrogen atom) | 335
C-C: [CH2]C=O + O=[C]CO | 324
C-C: [CH]=O (formyl radical) + [CH2]C(=O)CO | 316

### O=CCC(=O)Cl

C-H: O=C[CH]C(=O)Cl + [H] (hydrogen atom) | 396
C-H: O=[C]CC(=O)Cl + [H] (hydrogen atom) | 377
C-Cl: O=[C]CC=O + [Cl] (chlorine atom) | 348
C-C: [CH2]C=O + O=[C]Cl | 320
C-C: [CH]=O (formyl radical) + [CH2]C(=O)Cl | 317

### O=CCC(=O)F

C-F: O=[C]CC=O + [F] (fluorine atom) | 505
C-H: O=C[CH]C(=O)F + [H] (hydrogen atom) | 382
C-H: O=[C]CC(=O)F + [H] (hydrogen atom) | 379
C-C: [CH2]C=O + O=[C]F | 361
C-C: [CH]=O (formyl radical) + [CH2]C(=O)F | 320

### O=CCC(=O)Oc1ccccc1

C-H: O=CCC(=O)Oc1[c]cccc1 + [H] (hydrogen atom) | 477
C-H: O=CCC(=O)Oc1cc[c]cc1 + [H] (hydrogen atom) | 474
C-H: O=CCC(=O)Oc1c[c]ccc1 + [H] (hydrogen atom) | 473
C-O: [O]C(=O)CC=O + [c]1ccccc1 (phenyl radical) | 426
C-H: O=C[CH]C(=O)Oc1ccccc1 + [H] (hydrogen atom) | 381
C-H: O=[C]CC(=O)Oc1ccccc1 + [H] (hydrogen atom) | 375
C-C: [CH]=O (formyl radical) + [CH2]C(=O)Oc1ccccc1 | 325
C-O: O=[C]CC=O + [O]c1ccccc1 (phenoxy radical) | 320

### O=CCC(=O)[N+](=O)[O-]

C-H: O=C[CH]C(=O)[N+](=O)[O-] + [H] (hydrogen atom) | 397
C-H: O=[C]CC(=O)[N+](=O)[O-] + [H] (hydrogen atom) | 378
C-C: [CH]=O (formyl radical) + [CH2]C(=O)[N+](=O)[O-] | 312
C-N: O=[C]CC=O + O=[N+][O-] | 210